Computed geometry (isolated molecules, Å, at the energy minimum):

31
C10H19FSi
Si -0.594 -0.914 0.975
H -2.707 -1.267 2.215
H -0.066 -2.378 -0.965
C -0.144 0.712 -2.413
H 0.012 -2.694 2.591
H 0.719 -1.148 3.068
C -2.190 -0.398 1.804
C -1.160 1.338 -1.506
H 0.789 1.007 1.337
H -1.602 2.206 -1.998
H 1.912 -0.683 -0.307
H -1.319 2.025 0.535
C 0.497 -1.791 2.215
H -1.984 0.635 -1.345
H -2.002 0.295 2.626
C 2.643 1.280 -0.430
C -0.970 -2.102 -0.421
H -2.870 0.090 1.104
C 0.338 0.632 0.410
F 3.219 1.177 0.832
H 2.301 2.308 -0.553
C 1.038 0.259 -1.988
C -0.540 1.746 -0.175
H -1.674 -1.688 -1.142
H -0.396 0.618 -3.462
C 1.490 0.299 -0.554
H 0.066 2.642 -0.337
H 3.422 1.069 -1.163
H 1.729 -0.168 -2.707
H 1.448 -2.088 1.770
H -1.406 -3.018 -0.015

Structure: C[Si](C)(C)[C@@H]1CCC=C[C@H]1CF